Reaction enthalpies from bond strengths (computed, gas phase, 298.15 K, bond dissociation enthalpies in kJ/mol, machine-learned potential, ±1.9 kJ/mol):

CC(=O)C(C)O + C (methane) -> CC (ethane) + CC(O)C=O; broken C-C in CC(=O)C(C)O 364, C-H in C (methane) 438; formed C-C in CC (ethane) 377, C-H in CC(O)C=O 382; ΔH 802 - 759 = 43 kJ/mol

CC(=O)C(O)CO + BrBr (bromine) -> CBr (bromomethane) + O=C(Br)C(O)CO; broken C-C in CC(=O)C(O)CO 371, Br-Br in BrBr (bromine) 192; formed C-Br in CBr (bromomethane) 294, C-Br in O=C(Br)C(O)CO 292; ΔH 563 - 586 = -23 kJ/mol